Conformers (calculated, isolated molecules, atoms numbered as in the SMILES, hydrogens last, ±0.4 kJ/mol)

C[S@@](=O)C[C@H](CN)c1ccco1

{"conformer": "1", "shape": "C1-S2-C4-C5 172°; S2-C4-C5-C6 57°; C4-C5-C6-N7 51°; C5-C6-N7-H21 -87°; C4-C5-C8-C9 124°; hydrogen bond N7-H···O3 2.20 Å", "energy_above_the_lowest_kj_per_mol": 0.00}
{"conformer": "2", "shape": "C1-S2-C4-C5 -170°; S2-C4-C5-C6 -63°; C4-C5-C6-N7 -57°; C5-C6-N7-H21 -68°; C4-C5-C8-C9 19°", "energy_above_the_lowest_kj_per_mol": 3.21}
{"conformer": "3", "shape": "C1-S2-C4-C5 -169°; S2-C4-C5-C6 -68°; C4-C5-C6-N7 175°; C5-C6-N7-H21 -63°; C4-C5-C8-C9 -123°", "energy_above_the_lowest_kj_per_mol": 4.90}
{"conformer": "4", "shape": "C1-S2-C4-C5 169°; S2-C4-C5-C6 54°; C4-C5-C6-N7 52°; C5-C6-N7-H21 -72°; C4-C5-C8-C9 123°; hydrogen bond N7-H···O3 2.24 Å", "energy_above_the_lowest_kj_per_mol": 5.90}
{"conformer": "5", "shape": "C1-S2-C4-C5 -64°; S2-C4-C5-C6 -141°; C4-C5-C6-N7 -59°; C5-C6-N7-H21 173°; C4-C5-C8-C9 37°", "energy_above_the_lowest_kj_per_mol": 6.99}

C#C[C@@H](Br)CCC(=O)O

{"conformer": "1", "shape": "C2-C3-C5-C6 178°; C3-C5-C6-C7 -66°; C5-C6-C7-O8 -1°; C6-C7-O9-H16 -180°", "energy_above_the_lowest_kj_per_mol": 0.00}
{"conformer": "2", "shape": "C2-C3-C5-C6 59°; C3-C5-C6-C7 68°; C5-C6-C7-O8 0°; C6-C7-O9-H16 -179°", "energy_above_the_lowest_kj_per_mol": 0.53}
{"conformer": "3", "shape": "C2-C3-C5-C6 -57°; C3-C5-C6-C7 179°; C5-C6-C7-O8 0°; C6-C7-O9-H16 -180°", "energy_above_the_lowest_kj_per_mol": 2.22}
{"conformer": "4", "shape": "C2-C3-C5-C6 174°; C3-C5-C6-C7 -178°; C5-C6-C7-O8 -4°; C6-C7-O9-H16 179°", "energy_above_the_lowest_kj_per_mol": 4.70}
{"conformer": "5", "shape": "C2-C3-C5-C6 -52°; C3-C5-C6-C7 88°; C5-C6-C7-O8 27°; C6-C7-O9-H16 -177°", "energy_above_the_lowest_kj_per_mol": 6.92}

16
C#C[C@@H](Br)CCC(=O)O conformer 1, 0.00 kJ/mol
C -0.8484 -1.5544 3.1592
C -0.3072 -0.9672 2.2569
C 0.3022 -0.2781 1.1361
Br 2.2474 -0.5823 1.1911
C -0.2711 -0.7463 -0.1967
C 0.2939 -0.0315 -1.4104
C -0.0626 1.4277 -1.4552
O -0.7314 2.0159 -0.6443
O 0.4591 2.0309 -2.5394
H -1.3169 -2.0659 3.9628
H 0.1969 0.7966 1.2455
H -0.1009 -1.8180 -0.2906
H -1.3490 -0.5845 -0.1428
H -0.0830 -0.4858 -2.3273
H 1.3802 -0.1143 -1.4531
H 0.1909 2.9573 -2.4920

16
C#C[C@@H](Br)CCC(=O)O conformer 2, 0.53 kJ/mol
C 2.1923 -1.6293 1.0784
C 1.0146 -1.3754 1.0439
C -0.3905 -1.0175 0.9745
Br -1.3108 -1.7083 2.5624
C -0.6174 0.4885 0.8923
C 0.0508 1.1122 -0.3238
C -0.5780 0.6904 -1.6225
O -1.5180 -0.0526 -1.7422
O 0.0379 1.2578 -2.6769
H 3.2255 -1.8719 1.1151
H -0.8743 -1.5221 0.1438
H -1.6907 0.6677 0.8627
H -0.2208 0.9491 1.7959
H 1.1126 0.8653 -0.3654
H -0.0076 2.2000 -0.2740
H -0.4258 0.9460 -3.4644

16
C#C[C@@H](Br)CCC(=O)O conformer 3, 2.22 kJ/mol
C -1.9516 1.8125 1.6290
C -1.4224 0.7309 1.5869
C -0.7433 -0.5506 1.5242
Br -2.0203 -1.9299 0.9404
C 0.4800 -0.5458 0.6168
C 0.1771 -0.1147 -0.8046
C 1.4126 -0.1102 -1.6566
O 2.5210 -0.4057 -1.2936
O 1.1395 0.2736 -2.9199
H -2.4301 2.7592 1.6757
H -0.4658 -0.8737 2.5231
H 0.9248 -1.5391 0.6230
H 1.2097 0.1352 1.0586
H -0.5528 -0.7763 -1.2730
H -0.2559 0.8864 -0.8321
H 1.9776 0.2482 -3.3980

16
C#C[C@@H](Br)CCC(=O)O conformer 4, 4.70 kJ/mol
C 3.3660 -1.5965 0.3741
C 2.2712 -1.1925 0.6725
C 0.9395 -0.7130 0.9882
Br 1.0540 0.4932 2.5397
C 0.2816 -0.0057 -0.1876
C -1.1596 0.3742 0.0913
C -1.8045 1.0334 -1.0942
O -1.2592 1.3095 -2.1298
O -3.1063 1.2984 -0.8623
H 4.3347 -1.9507 0.1227
H 0.3219 -1.5338 1.3466
H 0.3272 -0.6848 -1.0407
H 0.8655 0.8735 -0.4544
H -1.2312 1.0635 0.9335
H -1.7595 -0.4975 0.3595
H -3.4414 1.7288 -1.6592